## Calculated reaction enthalpies from bond strengths (gas phase, 298.15 K, bond dissociation enthalpies in kJ/mol, from a machine-learned potential, ±2 kJ/mol)

CC(=O)OCC=CC1CC1 + S -> SCC=CC1CC1 + CC(=O)O: ΔH -16.1 kJ/mol
  broken: C-O in CC(=O)OCC=CC1CC1 305.7, S-H in S 380.5
  formed: C-S in SCC=CC1CC1 245.0, O-H in CC(=O)O 457.3